Bond strengths (computed, gas phase, 298.15 K, some bonds left out, ±3 kJ/mol)

CN(C)c1nc(F)ccc1S(=O)(=O)NCc1ncccc1F:

bond,radicals formed,bond dissociation enthalpy (kJ/mol)
C-F,CN(C)c1n[c]ccc1S(=O)(=O)NCc1ncccc1F + fluorine atom ([F]),529.3
C-F,CN(C)c1nc(F)ccc1S(=O)(=O)NCc1[c]cccn1 + fluorine atom ([F]),523.2
C-H,CN(C)c1nc(F)[c]cc1S(=O)(=O)NCc1ncccc1F + hydrogen atom ([H]),486.2
C-H,CN(C)c1nc(F)ccc1S(=O)(=O)NCc1ncc[c]c1F + hydrogen atom ([H]),480.8
C-H,CN(C)c1nc(F)c[c]c1S(=O)(=O)NCc1ncccc1F + hydrogen atom ([H]),480.7
C-H,CN(C)c1nc(F)ccc1S(=O)(=O)NCc1nc[c]cc1F + hydrogen atom ([H]),477.2
C-H,CN(C)c1nc(F)ccc1S(=O)(=O)NCc1n[c]ccc1F + hydrogen atom ([H]),454.0
N-H,CN(C)c1nc(F)ccc1S(=O)(=O)[N]Cc1ncccc1F + hydrogen atom ([H]),452.5
C-C,[CH2]NS(=O)(=O)c1ccc(F)nc1N(C)C + Fc1[c]nccc1,412.8
C-N,C[N]C + O=S(=O)(NCc1ncccc1F)c1[c]nc(F)cc1,408.1
C-H,[CH2]N(C)c1nc(F)ccc1S(=O)(=O)NCc1ncccc1F + hydrogen atom ([H]),389.3
C-S,CN(C)c1[c]ccc(F)n1 + O=[S](=O)NCc1ncccc1F,348.7
C-N,CN(C)c1nc(F)ccc1S([NH])(=O)=O + [CH2]c1ncccc1F,344.8
C-H,CN(C)c1nc(F)ccc1S(=O)(=O)N[CH]c1ncccc1F + hydrogen atom ([H]),344.7
N-S,CN(C)c1nc(F)ccc1[S](=O)=O + [NH]Cc1ncccc1F,336.2
C-N,methyl radical ([CH3]) + C[N]c1nc(F)ccc1S(=O)(=O)NCc1ncccc1F,309.6

COC1CCCC(NS(=O)(=O)c2nnno2)C1:

bond,radicals formed,bond dissociation enthalpy (kJ/mol)
N-H,COC1CCCC([N]S(=O)(=O)c2nnno2)C1 + hydrogen atom ([H]),458.3
C-H,COC1[CH]C(NS(=O)(=O)c2nnno2)CCC1 + hydrogen atom ([H]),429.1
C-H,COC1CC[CH]C(NS(=O)(=O)c2nnno2)C1 + hydrogen atom ([H]),422.0
C-H,COC1C[CH]CC(NS(=O)(=O)c2nnno2)C1 + hydrogen atom ([H]),416.9
C-N,COC1C[CH]CCC1 + [NH]S(=O)(=O)c1nnno1,416.6
C-H,COC1[CH]CCC(NS(=O)(=O)c2nnno2)C1 + hydrogen atom ([H]),416.5
C-H,COC1CCC[C](NS(=O)(=O)c2nnno2)C1 + hydrogen atom ([H]),408.1
C-H,CO[C]1CCCC(NS(=O)(=O)c2nnno2)C1 + hydrogen atom ([H]),405.2
C-H,[CH2]OC1CCCC(NS(=O)(=O)c2nnno2)C1 + hydrogen atom ([H]),404.0
C-O,methoxy radical (C[O]) + O=S(=O)(NC1C[CH]CCC1)c1nnno1,373.8
N-S,COC1CCCC([NH])C1 + O=[S](=O)c1nnno1,362.3
C-O,methyl radical ([CH3]) + [O]C1CCCC(NS(=O)(=O)c2nnno2)C1,358.0

CSC1COC(C(F)(F)F)C1:

bond,radicals formed,bond dissociation enthalpy (kJ/mol)
C-F,CSC1COC([C](F)F)C1 + fluorine atom ([F]),533.0
C-H,CSC1[CH]C(C(F)(F)F)OC1 + hydrogen atom ([H]),409.1
C-H,CSC1CO[C](C(F)(F)F)C1 + hydrogen atom ([H]),397.0
C-C,CSC1C[CH]OC1 + F[C](F)F,395.8
C-H,[CH2]SC1COC(C(F)(F)F)C1 + hydrogen atom ([H]),393.5
C-H,CSC1[CH]OC(C(F)(F)F)C1 + hydrogen atom ([H]),391.1
C-H,CS[C]1COC(C(F)(F)F)C1 + hydrogen atom ([H]),386.5
C-S,methyl radical ([CH3]) + FC(F)(F)C1CC([S])CO1,311.5
C-S,C[S] + FC(F)(F)C1C[CH]CO1,297.0

COC(=O)C1CCCC1Cc1ccccc1:

bond,radicals formed,bond dissociation enthalpy (kJ/mol)
C-H,COC(=O)C1CCCC1Cc1cc[c]cc1 + hydrogen atom ([H]),471.9
C-H,COC(=O)C1CCCC1Cc1[c]cccc1 + hydrogen atom ([H]),471.0
C-H,COC(=O)C1CCCC1Cc1c[c]ccc1 + hydrogen atom ([H]),470.6
C-C,[CH2]C1CCCC1C(=O)OC + phenyl radical ([c]1ccccc1),435.9
C-O,methoxy radical (C[O]) + O=[C]C1CCCC1Cc1ccccc1,422.4
C-H,[CH2]OC(=O)C1CCCC1Cc1ccccc1 + hydrogen atom ([H]),416.3
C-H,COC(=O)C1[CH]CCC1Cc1ccccc1 + hydrogen atom ([H]),405.9
C-H,COC(=O)C1C[CH]CC1Cc1ccccc1 + hydrogen atom ([H]),405.6
C-H,COC(=O)C1CC[CH]C1Cc1ccccc1 + hydrogen atom ([H]),404.0
C-H,COC(=O)C1CCC[C]1Cc1ccccc1 + hydrogen atom ([H]),399.2
C-C,CO[C]=O + [CH]1CCCC1Cc1ccccc1,386.8
C-H,COC(=O)[C]1CCCC1Cc1ccccc1 + hydrogen atom ([H]),375.4
C-O,methyl radical ([CH3]) + [O]C(=O)C1CCCC1Cc1ccccc1,367.4
C-H,COC(=O)C1CCCC1[CH]c1ccccc1 + hydrogen atom ([H]),367.2
C-C,COC(=O)C1[CH]CCC1 + benzyl radical ([CH2]c1ccccc1),317.8

O=C(OCS)c1cccc(CO)c1:

bond,radicals formed,bond dissociation enthalpy (kJ/mol)
C-H,O=C(OCS)c1[c]c(CO)ccc1 + hydrogen atom ([H]),480.4
C-H,O=C(OCS)c1[c]ccc(CO)c1 + hydrogen atom ([H]),476.9
C-H,O=C(OCS)c1cc[c]c(CO)c1 + hydrogen atom ([H]),475.1
C-H,O=C(OCS)c1c[c]cc(CO)c1 + hydrogen atom ([H]),472.4
C-C,O=[C]OCS + OCc1c[c]ccc1,453.6
O-H,[O]Cc1cccc(C(=O)OCS)c1 + hydrogen atom ([H]),438.9
C-O,O=[C]c1cccc(CO)c1 + [O]CS,417.6
C-C,O=C(OCS)c1c[c]ccc1 + [CH2]O,416.1
C-H,O=C(O[CH]S)c1cccc(CO)c1 + hydrogen atom ([H]),406.9
S-H,O=C(OC[S])c1cccc(CO)c1 + hydrogen atom ([H]),367.6
C-O,[O]C(=O)c1cccc(CO)c1 + [CH2]S,348.4
C-H,O=C(OCS)c1cccc([CH]O)c1 + hydrogen atom ([H]),347.3
C-O,[CH2]c1cccc(C(=O)OCS)c1 + hydroxyl radical ([OH]),341.3
C-S,[CH2]OC(=O)c1cccc(CO)c1 + sulfanyl radical ([SH]),311.1

Nc1ccc(COP(=O)(O)OP(=O)(O)O)cc1:

bond,radicals formed,bond dissociation enthalpy (kJ/mol)
O-P,Nc1ccc(COP(=O)(O)O[P](=O)O)cc1 + hydroxyl radical ([OH]),539.2
O-P,Nc1ccc(CO[P](=O)OP(=O)(O)O)cc1 + hydroxyl radical ([OH]),536.1
O-P,Nc1ccc(CO[P](=O)O)cc1 + [O]P(=O)(O)O,529.3
O-P,Nc1ccc(COP([O])(=O)O)cc1 + O=[P](O)O,528.2
O-H,Nc1ccc(COP([O])(=O)OP(=O)(O)O)cc1 + hydrogen atom ([H]),512.2
O-P,Nc1ccc(C[O])cc1 + O=[P](O)OP(=O)(O)O,505.3
O-H,Nc1ccc(COP(=O)(O)OP([O])(=O)O)cc1 + hydrogen atom ([H]),497.4
C-H,Nc1[c]cc(COP(=O)(O)OP(=O)(O)O)cc1 + hydrogen atom ([H]),475.6
C-H,Nc1c[c]c(COP(=O)(O)OP(=O)(O)O)cc1 + hydrogen atom ([H]),474.1
C-C,Nc1cc[c]cc1 + [CH2]OP(=O)(O)OP(=O)(O)O,463.9
C-N,amino radical ([NH2]) + O=P(O)(O)OP(=O)(O)OCc1cc[c]cc1,447.7
N-H,[NH]c1ccc(COP(=O)(O)OP(=O)(O)O)cc1 + hydrogen atom ([H]),391.7
C-H,Nc1ccc([CH]OP(=O)(O)OP(=O)(O)O)cc1 + hydrogen atom ([H]),390.8
C-O,[CH2]c1ccc(N)cc1 + [O]P(=O)(O)OP(=O)(O)O,367.8

C=C(C=CCN)C(F)F:

bond,radicals formed,bond dissociation enthalpy (kJ/mol)
C-C,C=[C]C(F)F + [CH]=CCN,488.0
C-H,[CH]=C(C=CCN)C(F)F + hydrogen atom ([H]),474.0
C-H,C=C(C=[C]CN)C(F)F + hydrogen atom ([H]),456.1
C-F,C=C([CH]F)C=CCN + fluorine atom ([F]),448.2
C-H,C=C([C]=CCN)C(F)F + hydrogen atom ([H]),429.7
N-H,C=C(C=CC[NH])C(F)F + hydrogen atom ([H]),417.8
C-C,[CH]=CC(=C)C(F)F + [CH2]N,394.6
C-C,C=[C]C=CCN + F[CH]F,394.5
C-H,C=C(C=CCN)[C](F)F + hydrogen atom ([H]),388.4
C-H,C=C(C=C[CH]N)C(F)F + hydrogen atom ([H]),305.2
C-N,[CH2]C=CC(=C)C(F)F + amino radical ([NH2]),277.6